Binding of pairs of molecules, calculated (gas phase, best geometry found, against the relaxed molecules far apart, from a machine-learned potential, ±0.4 kJ/mol)

pair: energy gained on contact (kJ/mol)
- F/C=C/Cl with thiophene, c1ccsc1: 15
- C[C@@H](CF)N=O with dimethyl ether, COC: 16
- C#CC[C@@H](C)Cl with pyridine, c1ccncc1: 18
- hydrogen bromide, Br with methyl formate, COC=O: 22
- Cc1ccn[nH]1 with acetaldehyde, CC=O: 36
- N-methylacetamide, CNC(C)=O with urea, NC(N)=O: 41

15
F/C=C/Cl and c1ccsc1, energy gained on contact 15 kJ/mol
F 0.4584 1.5034 -2.3973
C 0.2382 1.6016 -1.0802
C -0.6419 2.4806 -0.6242
Cl -0.9478 2.6174 1.0628
H 0.8229 0.9190 -0.4827
H -1.2073 3.1369 -1.2646
C 0.1603 -0.9966 1.4605
C -0.8526 -1.2819 0.5045
C -0.3435 -1.7910 -0.6567
S 1.3607 -1.9254 -0.5930
C 1.4109 -1.2981 0.9990
H -0.0295 -0.5838 2.4386
H -1.9042 -1.1069 0.6671
H -0.8769 -2.0874 -1.5432
H 2.3522 -1.1878 1.5094

21
C[C@@H](CF)N=O and COC, energy gained on contact 16 kJ/mol
C 2.5712 -1.3511 0.6730
C 1.3402 -0.7179 0.0416
C 0.4464 -1.7255 -0.6445
F 0.2289 -2.8209 0.1772
N 0.5740 -0.0665 1.1434
O 0.8991 1.0834 1.3224
H 3.2120 -0.5816 1.0977
H 2.2790 -2.0461 1.4568
H 3.1322 -1.9004 -0.0812
H 1.6200 0.0612 -0.6707
H 0.9284 -2.0837 -1.5542
H -0.5163 -1.2823 -0.8862
C -1.2461 2.2261 -0.8944
O -1.5417 0.8624 -0.6956
C -2.4354 0.6914 0.3847
H -0.5701 2.2949 -1.7422
H -2.1548 2.7949 -1.1125
H -0.7637 2.6557 -0.0111
H -2.6087 -0.3747 0.5004
H -3.3856 1.1953 0.1846
H -2.0088 1.0853 1.3109

24
C#CC[C@@H](C)Cl and c1ccncc1, energy gained on contact 18 kJ/mol
C -3.0538 -1.2198 -0.4302
C -2.2243 -1.3819 0.4292
C -1.1973 -1.5501 1.4559
C -0.2216 -0.3760 1.4573
C -0.8613 0.9378 1.8401
Cl 1.1029 -0.7614 2.6116
H -3.7957 -1.0886 -1.1780
H -1.6631 -1.6325 2.4390
H -0.6505 -2.4750 1.2752
H 0.2618 -0.3044 0.4871
H -1.2782 0.8773 2.8449
H -0.1328 1.7434 1.8019
H -1.6633 1.1641 1.1377
C 1.6194 -0.5123 -1.9599
C 2.5184 0.0614 -1.0711
C 2.2163 1.3067 -0.5307
N 1.1045 1.9894 -0.8181
C 0.2490 1.4233 -1.6743
C 0.4570 0.1832 -2.2670
H 1.8160 -1.4807 -2.3973
H 3.4314 -0.4429 -0.7910
H 2.8935 1.7759 0.1711
H -0.6492 1.9878 -1.8895
H -0.2792 -0.2249 -2.9436